# Enthalpies of isomers, computed (gas phase, 298.15 K)

## C11H12O2 (±2 kJ/mol)

isomer	enthalpy above the lowest of these (kJ/mol)
Cc1ccc([C@H]2C=CCOO2)cc1	336.4
CC(=O)O/C(C)=C\c1ccccc1	28.5
COC#CCc1ccc(OC)cc1	322.5
CC(=O)/C=C(\O)Cc1ccccc1	10.4
O=C[C@H]1CO[C@@H](c2ccccc2)C1	87.0
COc1ccc([C@H]2C=COC2)cc1	153.3
O=Cc1cccc(OCC2CC2)c1	158.0
C=C(C)c1cccc(CC(=O)O)c1	0.0

## C11H21NO2 (±1 kJ/mol)

isomer	enthalpy above the lowest of these (kJ/mol)
C[C@H]1CCC[C@H](C(N)=O)[C@H](CO)CC1	0.0
C[C@H]1CCC[C@@H](C(N)=O)[C@H](CO)CC1	4.2
C[C@H]1CCC[C@H](C(N)=O)[C@@H](CO)CC1	3.6
C[C@H]1CCC[C@@H](C(N)=O)[C@@H](CO)CC1	1.4